# Bonds broken and formed, calculated (isolated molecules, 298.15 K, bond dissociation enthalpies in kJ/mol, ±3 kJ/mol)

C=C(COC=COC(C)=O)S(C)=O + hydrogen, [H][H] -> acetic acid, CC(=O)O + C=COCC(=C)S(C)=O
Broken: O-C in C=C(COC=COC(C)=O)S(C)=O 411.0, H-H in hydrogen, [H][H] 435.4
Formed: O-H in acetic acid, CC(=O)O 457.3, C-H in C=COCC(=C)S(C)=O 471.8
ΔH = 846.4 - 929.1 = -82.7 kJ/mol

C=C(COC=COC(C)=O)c1ccncc1 + hydrogen chloride, Cl -> C=C(CCl)c1ccncc1 + CC(=O)OC=CO
Broken: C-O in C=C(COC=COC(C)=O)c1ccncc1 187.4, Cl-H in hydrogen chloride, Cl 431.1
Formed: C-Cl in C=C(CCl)c1ccncc1 291.5, O-H in CC(=O)OC=CO 341.8
ΔH = 618.5 - 633.3 = -14.8 kJ/mol